## Calculated conformers (gas phase, atoms numbered as in the SMILES, hydrogens last, machine-learned potential, ±0.4 kJ/mol)

### COC(=O)[C@H](O)C(=O)c1c(C(C)(C)C)nc(C)c(NC(C)=O)c1Cl

conformer	shape	ΔE (kJ/mol)
1	C1-O2-C3-O4 3°; O2-C3-C5-O6 -174°; C3-C5-O6-H29 -5°; C3-C5-C7-O8 -62°; C5-C7-C9-C10 -110°; hydrogen bond O6-H···O4 2.00 Å	0.00
2	C1-O2-C3-O4 0°; O2-C3-C5-O6 31°; C3-C5-O6-H29 -104°; C3-C5-C7-O8 114°; C5-C7-C9-C10 -90°; hydrogen bond O6-H···O8 2.03 Å	1.37
3	C1-O2-C3-O4 4°; O2-C3-C5-O6 -156°; C3-C5-O6-H29 -25°; C3-C5-C7-O8 -30°; C5-C7-C9-C10 -110°; hydrogen bond O6-H···O4 2.16 Å	4.14
4	C1-O2-C3-O4 4°; O2-C3-C5-O6 -160°; C3-C5-O6-H29 -21°; C3-C5-C7-O8 -44°; C5-C7-C9-C10 92°; hydrogen bond O6-H···O4 2.11 Å	6.39
5	C1-O2-C3-O4 4°; O2-C3-C5-O6 -158°; C3-C5-O6-H29 -21°; C3-C5-C7-O8 -35°; C5-C7-C9-C10 -110°; hydrogen bond O6-H···O4 2.12 Å	11.52

### COC(=O)[C@H](O)[C@H](C)OCCc1ccco1

conformer	shape	ΔE (kJ/mol)
1	C1-O2-C3-O4 2°; O2-C3-C5-O6 -176°; C3-C5-O6-H21 -12°; C3-C5-C7-C8 172°; C5-C7-O9-C10 -160°; hydrogen bond O6-H···O4 2.07 Å	0.00
2	C1-O2-C3-O4 3°; O2-C3-C5-O6 -163°; C3-C5-O6-H21 -14°; C3-C5-C7-C8 53°; C5-C7-O9-C10 -77°; hydrogen bond O6-H···O4 2.07 Å	0.81
3	C1-O2-C3-O4 1°; O2-C3-C5-O6 -175°; C3-C5-O6-H21 -16°; C3-C5-C7-C8 173°; C5-C7-O9-C10 -159°; hydrogen bond O6-H···O4 2.09 Å	1.23
4	C1-O2-C3-O4 2°; O2-C3-C5-O6 -175°; C3-C5-O6-H21 -15°; C3-C5-C7-C8 174°; C5-C7-O9-C10 -153°; hydrogen bond O6-H···O4 2.08 Å	2.90
5	C1-O2-C3-O4 2°; O2-C3-C5-O6 -163°; C3-C5-O6-H21 -35°; C3-C5-C7-C8 179°; C5-C7-O9-C10 -103°	3.46

### COC(=O)[C@H](O)[C@@H](C)OCCc1ccco1

conformer	shape	ΔE (kJ/mol)
1	C1-O2-C3-O4 2°; O2-C3-C5-O6 -132°; C3-C5-O6-H21 -38°; C3-C5-C7-C8 -180°; C5-C7-O9-C10 146°; hydrogen bond O6-H···O4 2.29 Å	0.00
2	C1-O2-C3-O4 -3°; O2-C3-C5-O6 19°; C3-C5-O6-H21 -56°; C3-C5-C7-C8 -69°; C5-C7-O9-C10 140°	0.79
3	C1-O2-C3-O4 1°; O2-C3-C5-O6 8°; C3-C5-O6-H21 -176°; C3-C5-C7-C8 63°; C5-C7-O9-C10 82°	2.27
4	C1-O2-C3-O4 -4°; O2-C3-C5-O6 17°; C3-C5-O6-H21 -48°; C3-C5-C7-C8 -72°; C5-C7-O9-C10 169°	3.15
5	C1-O2-C3-O4 -1°; O2-C3-C5-O6 22°; C3-C5-O6-H21 -62°; C3-C5-C7-C8 -62°; C5-C7-O9-C10 159°	5.13